Computed electron affinities of radicals (gas phase, 298.15 K, from a machine-learned potential, ±1.8 kJ/mol):

| radical | anion | electron affinity (kJ/mol) |
| --- | --- | --- |
| [S]c1nc(Br)co1 | [S-]c1nc(Br)co1 | 291.5 |